**Conformers, computed (isolated molecules, atoms numbered as in the SMILES, hydrogens last, ±0.1 kcal/mol)**

CC[C@H]1C[C@H](SC)[C@H]1NC:

{"conformer": "1", "shape": "C1-C2-C3-C4 76°; C4-C5-S6-C7 -55°; C5-C8-N9-C10 -174°", "energy_above_the_lowest_kcal_per_mol": 0.00}
{"conformer": "2", "shape": "C1-C2-C3-C4 76°; C4-C5-S6-C7 77°; C5-C8-N9-C10 -173°", "energy_above_the_lowest_kcal_per_mol": 0.15}
{"conformer": "3", "shape": "C1-C2-C3-C4 76°; C4-C5-S6-C7 -63°; C5-C8-N9-C10 -74°", "energy_above_the_lowest_kcal_per_mol": 0.26}
{"conformer": "4", "shape": "C1-C2-C3-C4 67°; C4-C5-S6-C7 -173°; C5-C8-N9-C10 -84°", "energy_above_the_lowest_kcal_per_mol": 0.27}
{"conformer": "5", "shape": "C1-C2-C3-C4 76°; C4-C5-S6-C7 70°; C5-C8-N9-C10 -75°", "energy_above_the_lowest_kcal_per_mol": 0.66}

CC[C@H]1C[C@H](SC)[C@@H]1NC:

{"conformer": "1", "shape": "C1-C2-C3-C4 66°; C4-C5-S6-C7 176°; C5-C8-N9-C10 -173°", "energy_above_the_lowest_kcal_per_mol": 0.00}
{"conformer": "2", "shape": "C1-C2-C3-C4 69°; C4-C5-S6-C7 175°; C5-C8-N9-C10 83°", "energy_above_the_lowest_kcal_per_mol": 0.20}
{"conformer": "3", "shape": "C1-C2-C3-C4 -52°; C4-C5-S6-C7 75°; C5-C8-N9-C10 70°", "energy_above_the_lowest_kcal_per_mol": 1.07}
{"conformer": "4", "shape": "C1-C2-C3-C4 -178°; C4-C5-S6-C7 175°; C5-C8-N9-C10 -174°", "energy_above_the_lowest_kcal_per_mol": 1.14}
{"conformer": "5", "shape": "C1-C2-C3-C4 -62°; C4-C5-S6-C7 176°; C5-C8-N9-C10 -175°", "energy_above_the_lowest_kcal_per_mol": 1.29}

CC[C@H]1C[C@@H](SC)[C@@H]1NC:

{"conformer": "1", "shape": "C1-C2-C3-C4 69°; C4-C5-S6-C7 -67°; C5-C8-N9-C10 70°", "energy_above_the_lowest_kcal_per_mol": 0.00}
{"conformer": "2", "shape": "C1-C2-C3-C4 -173°; C4-C5-S6-C7 -67°; C5-C8-N9-C10 68°", "energy_above_the_lowest_kcal_per_mol": 0.04}
{"conformer": "3", "shape": "C1-C2-C3-C4 -174°; C4-C5-S6-C7 62°; C5-C8-N9-C10 71°", "energy_above_the_lowest_kcal_per_mol": 0.44}
{"conformer": "4", "shape": "C1-C2-C3-C4 68°; C4-C5-S6-C7 54°; C5-C8-N9-C10 79°", "energy_above_the_lowest_kcal_per_mol": 0.91}
{"conformer": "5", "shape": "C1-C2-C3-C4 66°; C4-C5-S6-C7 179°; C5-C8-N9-C10 -174°", "energy_above_the_lowest_kcal_per_mol": 0.94}

CNC(F)(F)c1nc2nc(C(=O)OC)c(C=O)nc2o1:

{"conformer": "1", "shape": "C1-N2-C3-F4 70°; N2-C3-C6-N7 23°; N9-C10-C11-O12 82°; C10-C11-O13-C14 -177°; C10-C15-C16-O17 1°", "energy_above_the_lowest_kcal_per_mol": 0.00}
{"conformer": "2", "shape": "C1-N2-C3-F4 -70°; N2-C3-C6-N7 -23°; N9-C10-C11-O12 78°; C10-C11-O13-C14 -177°; C10-C15-C16-O17 3°", "energy_above_the_lowest_kcal_per_mol": 0.02}
{"conformer": "3", "shape": "C1-N2-C3-F4 175°; N2-C3-C6-N7 -17°; N9-C10-C11-O12 82°; C10-C11-O13-C14 -177°; C10-C15-C16-O17 1°", "energy_above_the_lowest_kcal_per_mol": 2.20}
{"conformer": "4", "shape": "C1-N2-C3-F4 -53°; N2-C3-C6-N7 1°; N9-C10-C11-O12 -81°; C10-C11-O13-C14 177°; C10-C15-C16-O17 -2°", "energy_above_the_lowest_kcal_per_mol": 2.20}

NC(=O)[C@H]1CCC[C@@H](CO)N1:

{"conformer": "1", "shape": "H12-N1-C2-O3 -5°; N1-C2-C4-C5 -101°; C7-C8-C9-O10 -178°; C8-C9-O10-H24 -175°; C2 on C4 equatorial; C9 on C8 equatorial", "energy_above_the_lowest_kcal_per_mol": 0.00}
{"conformer": "2", "shape": "H12-N1-C2-O3 172°; N1-C2-C4-C5 -144°; C7-C8-C9-O10 -177°; C8-C9-O10-H24 -39°; C2 on C4 equatorial; C9 on C8 equatorial; hydrogen bond O10-H···N11 2.28 Å", "energy_above_the_lowest_kcal_per_mol": 0.50}
{"conformer": "3", "shape": "H12-N1-C2-O3 176°; N1-C2-C4-C5 -147°; C7-C8-C9-O10 63°; C8-C9-O10-H24 171°; C2 on C4 equatorial; C9 on C8 equatorial", "energy_above_the_lowest_kcal_per_mol": 1.30}
{"conformer": "4", "shape": "H12-N1-C2-O3 -169°; N1-C2-C4-C5 99°; C7-C8-C9-O10 -178°; C8-C9-O10-H24 -39°; C2 on C4 equatorial; C9 on C8 equatorial; hydrogen bond O10-H···N11 2.23 Å", "energy_above_the_lowest_kcal_per_mol": 1.63}
{"conformer": "5", "shape": "H12-N1-C2-O3 -172°; N1-C2-C4-C5 -101°; C7-C8-C9-O10 -66°; C8-C9-O10-H24 73°; C2 on C4 equatorial; C9 on C8 equatorial", "energy_above_the_lowest_kcal_per_mol": 1.98}

CC(C)(CNC(=O)N[C@]12CCCCO[C@H]1S2)c1ccccc1:

{"conformer": "1", "shape": "C1-C2-C4-N5 -172°; C2-C4-N5-C6 -111°; C4-N5-C6-O7 0°; N5-C6-N8-C9 -27°; C6-N8-C9-C10 -61°", "energy_above_the_lowest_kcal_per_mol": 0.00}
{"conformer": "2", "shape": "C1-C2-C4-N5 71°; C2-C4-N5-C6 -156°; C4-N5-C6-O7 9°; N5-C6-N8-C9 6°; C6-N8-C9-C10 -77°", "energy_above_the_lowest_kcal_per_mol": 0.13}
{"conformer": "3", "shape": "C1-C2-C4-N5 -176°; C2-C4-N5-C6 -98°; C4-N5-C6-O7 -12°; N5-C6-N8-C9 169°; C6-N8-C9-C10 82°", "energy_above_the_lowest_kcal_per_mol": 2.08}
{"conformer": "4", "shape": "C1-C2-C4-N5 176°; C2-C4-N5-C6 97°; C4-N5-C6-O7 13°; N5-C6-N8-C9 171°; C6-N8-C9-C10 82°", "energy_above_the_lowest_kcal_per_mol": 2.32}
{"conformer": "5", "shape": "C1-C2-C4-N5 73°; C2-C4-N5-C6 -99°; C4-N5-C6-O7 -7°; N5-C6-N8-C9 7°; C6-N8-C9-C10 -74°", "energy_above_the_lowest_kcal_per_mol": 3.16}